## Enthalpies of isomers, calculated (isolated molecules, 298.15 K)

### C6H9FS (±1.5 kJ/mol)

isomer: ΔH relative to the lowest isomer listed (kJ/mol)
- CC#CCSCCF: 39
- C=CCS/C=C\CF: 0

### C11H19BrN2O (±1 kJ/mol)

- O=C[C@H]1NCCC[C@H]1C[C@@H]1CNC[C@@H]1Br: 6
- O=C[C@H]1NCCC[C@@H]1C[C@H]1CNC[C@H]1Br: 5
- O=C[C@H]1NCCC[C@H]1C[C@H]1CNC[C@@H]1Br: 2
- O=C[C@H]1NCCC[C@H]1C[C@@H]1CNC[C@H]1Br: 0

### C15H22ClN5O3 (±4 kJ/mol)

- CC(=O)N[C@H]1C[C@H]2[C@H](NO)C[C@@H](NC(=O)c3cc[nH]n3)CC[C@@]21Cl: 76
- CC(=O)c1ncc(N(CN)C(=O)[C@]2(NC(C)C)CCCO2)nc1Cl: 9
- Nc1nc(NO)c(Cl)c(NC(=O)[C@H]2CC[C@@H]3CCCCO[C@H]3C2)n1: 0